Calculated effects of one substituent (isolated molecules, 298.15 K, ±0.02 eV)

Bond dissociation enthalpy

substituent: molecule | product | bond dissociation enthalpy (eV)
silyl: NC(=O)CC[SiH3] | NC(=O)[CH]C[SiH3] + [H] | 3.961
H: CCC(N)=O | C[CH]C(N)=O + [H] | 4.061
phosphono: NC(=O)CCP(=O)(O)O | NC(=O)[CH]CP(=O)(O)O + [H] | 4.066
fluoromethyl: NC(=O)CCCF | NC(=O)[CH]CCF + [H] | 4.128
chloro: NC(=O)CCCl | NC(=O)[CH]CCl + [H] | 4.132
acetoxy: CC(=O)OCCC(N)=O | CC(=O)OC[CH]C(N)=O + [H] | 4.134
dimethoxyphosphoryloxy: COP(=O)(OC)OCCC(N)=O | COP(=O)(OC)OC[CH]C(N)=O + [H] | 4.146
acetyl: CC(=O)CCC(N)=O | CC(=O)C[CH]C(N)=O + [H] | 4.153
amino: NCCC(N)=O | NC[CH]C(N)=O + [H] | 4.163
cyano: N#CCCC(N)=O | N#CC[CH]C(N)=O + [H] | 4.169
hydroxy: NC(=O)CCO | NC(=O)[CH]CO + [H] | 4.181
fluoro: NC(=O)CCF | NC(=O)[CH]CF + [H] | 4.183

Hydrogenation of the C#C bond to C=C with [H][H]

substituent: molecule | product | reaction enthalpy (eV)
bromo: C=CCC#CCBr | C=CCC=CCBr | -1.800
trifluoromethyl: C=CCC#CCC(F)(F)F | C=CCC=CCC(F)(F)F | -1.767
acetamido: C=CCC#CCNC(C)=O | C=CCC=CCNC(C)=O | -1.755
methylthio: C=CCC#CCSC | C=CCC=CCSC | -1.754
methoxycarbonyl: C=CCC#CCC(=O)OC | C=CCC=CCC(=O)OC | -1.736
amino: C=CCC#CCN | C=CCC=CCN | -1.714
dimethylamino: C=CCC#CCN(C)C | C=CCC=CCN(C)C | -1.713
acetyl: C=CCC#CCC(C)=O | C=CCC=CCC(C)=O | -1.702
hydroxymethyl: C=CCC#CCCO | C=CCC=CCCO | -1.674
carbamoyl: C=CCC#CCC(N)=O | C=CCC=CCC(N)=O | -1.666
aminomethyl: C=CCC#CCCN | C=CCC=CCCN | -1.659
tert-butyl: C=CCC#CCC(C)(C)C | C=CCC=CCC(C)(C)C | -1.633

Proton affinity

substituent: molecule | product | proton affinity (eV)
cyano: N#Cc1nccc(C=O)n1 | N#Cc1nc(C=O)cc[nH+]1 | 8.435
methylsulfonyl: CS(=O)(=O)c1nccc(C=O)n1 | CS(=O)(=O)c1nc(C=O)cc[nH+]1 | 8.898
H: O=Cc1ccncn1 | O=Cc1cc[nH+]cn1 | 8.967
acetyl: CC(=O)c1nccc(C=O)n1 | CC(=O)c1nc(C=O)cc[nH+]1 | 9.244
acetoxy: CC(=O)Oc1nccc(C=O)n1 | CC(=O)Oc1nc(C=O)cc[nH+]1 | 9.246
methoxycarbonyl: COC(=O)c1nccc(C=O)n1 | COC(=O)c1nc(C=O)cc[nH+]1 | 9.253
ethyl: CCc1nccc(C=O)n1 | CCc1nc(C=O)cc[nH+]1 | 9.268
cyclopropyl: O=Cc1ccnc(C2CC2)n1 | O=Cc1cc[nH+]c(C2CC2)n1 | 9.375
tert-butyl: CC(C)(C)c1nccc(C=O)n1 | CC(C)(C)c1nc(C=O)cc[nH+]1 | 9.402
benzyl: O=Cc1ccnc(Cc2ccccc2)n1 | O=Cc1cc[nH+]c(Cc2ccccc2)n1 | 9.497
4-methoxyphenyl: COc1ccc(-c2nccc(C=O)n2)cc1 | COc1ccc(-c2nc(C=O)cc[nH+]2)cc1 | 9.525
aminomethyl: NCc1nccc(C=O)n1 | NCc1nc(C=O)cc[nH+]1 | 9.608